Calculated reaction energies (gas phase, 298.15 K, machine-learned potential, ±2 kJ/mol)

| reaction | ΔH (kJ/mol) |
| --- | --- |
| NCOc1nn[nH]n1 + chlorine, ClCl -> NC(Cl)Oc1nn[nH]n1 + hydrogen chloride, Cl | -118 |
| CC1COC(CN)C1 + methane, C -> CC1COC(C)C1 + methylamine, CN | 24 |
| CC1CC(=O)N(F)C1 + chlorine, ClCl -> O=C1CC(CCl)CN1F + hydrogen chloride, Cl | -115 |
| ON=Cc1cnncn1 + nitric acid, O[N+](=O)[O-] -> O=[N+]([O-])c1nncc(C=NO)n1 + water, O | -89 |
| C=CC(C)=C=O + hydrogen chloride, Cl -> CC(=C=O)C(C)Cl | -55 |
| Oc1cccnn1 + nitric acid, O[N+](=O)[O-] -> O=[N+]([O-])c1ccc(O)nn1 + water, O | -108 |
| N#CCOC(=O)CF + methane, C -> CC(=O)OCC#N + fluoromethane, CF | -4 |
| carboxyoxirane, O=C(O)C1CO1 -> ethylene oxide, C1CO1 + carbon dioxide, O=C=O | -28 |